Deprotonation enthalpies, computed (isolated molecules, 298.15 K, ±2 kJ/mol):

CC(C)c1cc(C=O)c(CO)o1

ion formed: atom, deprotonation enthalpy (kJ/mol)
CC(C)c1cc(C=O)c(C[O-])o1: O, 1508.5

CC(C)c1cc(CN)oc1C(C)C

CC(C)c1cc(C[NH-])oc1C(C)C: N, 1646.0

CC(C)c1cc(N)c([N+](=O)[O-])o1

CC(C)c1cc([NH-])c([N+](=O)[O-])o1: N, 1437.3